Distorted molecules, calculated positions (bohr) and forces (hartree/bohr, ±0.00018). Atoms in the order of the SMILES, hydrogens last

COC(=O)C/C(CO)=N\O

Energy above the relaxed shape: 0.0604 hartree

{"atoms": ["C", "O", "C", "O", "C", "C", "C", "O", "N", "O", "H", "H", "H", "H", "H", "H", "H", "H", "H"],
 "positions": [[3.508, -1.35, -4.809], [0.946, -1.103, -3.751], [0.896, -0.792, -1.267], [2.623, -0.688, 0.012], [-1.823, -0.562, -0.504], [-1.984, 1.026, 1.999], [-1.99, -0.405, 4.462], [-0.117, -2.454, 4.603], [-1.963, 3.24, 2.165], [-1.743, 4.439, -0.322], [4.371, -2.963, -3.835], [3.362, -1.591, -6.633], [4.651, 0.476, -4.407], [-3.062, 0.515, -1.996], [-2.477, -2.575, -0.158], [-3.727, -1.228, 4.704], [-1.534, 1.037, 5.963], [1.232, -1.873, 3.75], [-1.708, 6.138, 0.063]],
 "forces": [[0.0146, 0.0381, 0.1182], [0.0238, -0.003, -0.0341], [-0.1029, 0.0069, -0.0756], [0.1028, 0.0032, 0.0812], [-0.0389, 0.0185, 0.0123], [0.0074, -0.1879, -0.0283], [0.0622, 0.0185, 0.0156], [-0.0842, -0.0016, 0.0274], [0.0077, 0.176, -0.0148], [-0.0055, -0.0524, 0.0051], [0.0033, 0.007, -0.0069], [-0.0137, -0.015, -0.0947], [-0.02, -0.0329, -0.004], [0.0282, -0.029, 0.0263], [0.0011, 0.0267, -0.0033], [-0.042, -0.0211, 0.0117], [-0.0109, -0.0173, -0.0118], [0.0667, 0.024, -0.0382], [0.0003, 0.0414, 0.0139]]}

Bond to hydrogen, length, relaxed length, force on H away from its neighbour:
C1–H11 2.072 2.053 -0.0073
C1–H12 1.846 2.046 0.0966
C1–H13 2.191 2.053 -0.0386
C5–H14 2.218 2.051 -0.0475
C5–H15 2.145 2.062 -0.0259
C7–H16 1.937 2.062 0.0481
C7–H17 2.131 2.061 -0.0224
O8–H18 1.699 1.824 0.0804
O10–H19 1.742 1.815 0.0434

CC#Cc1cccnc1[N+](=O)[O-]

Energy above the relaxed shape: 0.0993 hartree

{"atoms": ["C", "C", "C", "C", "C", "C", "C", "N", "C", "N", "O", "O", "H", "H", "H", "H", "H", "H"],
 "positions": [[5.948, 3.356, -1.307], [3.796, 2.011, -0.647], [2.038, 0.888, -0.09], [-0.218, -0.485, 0.488], [-0.2, -2.217, 2.556], [-2.65, -3.476, 3.077], [-4.652, -2.973, 1.332], [-4.825, -1.145, -0.47], [-2.447, -0.238, -0.699], [-2.539, 1.641, -2.555], [-1.685, 1.032, -4.772], [-2.897, 3.955, -2.37], [7.52, 2.284, -1.939], [6.861, 4.715, 0.306], [5.678, 4.699, -2.935], [1.186, -2.596, 3.828], [-2.893, -4.866, 4.51], [-6.781, -3.948, 1.77]],
 "forces": [[0.0587, 0.0897, 0.004], [0.0893, 0.056, -0.0232], [-0.1315, -0.0768, 0.0308], [0.0475, -0.0333, 0.057], [-0.1149, -0.0133, -0.0266], [0.0358, 0.0387, -0.0603], [-0.0868, -0.0235, 0.0393], [0.0586, -0.0427, 0.0425], [-0.0665, 0.0301, -0.024], [0.0607, 0.0822, -0.1435], [-0.0212, -0.029, 0.0506], [-0.02, -0.0262, 0.0503], [0.0116, -0.0203, -0.0015], [-0.0289, -0.0354, -0.0326], [-0.007, -0.012, 0.0163], [0.0481, -0.0026, 0.0256], [-0.0001, -0.005, 0.0081], [0.0665, 0.0236, -0.0126]]}

Bond to hydrogen, length, relaxed length, force on H away from its neighbour:
C1–H13 2.005 2.055 0.0204
C1–H14 2.298 2.056 -0.0553
C1–H15 2.128 2.056 -0.0192
C5–H16 1.919 2.042 0.0522
C6–H17 2.011 2.039 0.0092
C7–H18 2.382 2.042 -0.0714

C=C[C@@H](OC/C=C\F)OC(F)(F)F

Energy above the relaxed shape: 0.0122 hartree

{"atoms": ["C", "C", "C", "O", "C", "C", "C", "F", "O", "C", "F", "F", "F", "H", "H", "H", "H", "H", "H", "H", "H"],
 "positions": [[3.447, 3.551, 3.593], [3.099, 2.645, 1.269], [1.379, 0.545, 0.662], [-0.205, 1.126, -1.232], [-2.159, -0.739, -1.679], [-3.942, 0.425, -3.503], [-6.403, 0.58, -3.142], [-7.516, -0.317, -1.069], [2.973, -1.581, -0.247], [3.242, -3.558, 1.26], [4.772, -5.132, 0.121], [0.998, -4.682, 1.691], [4.241, -2.959, 3.46], [2.419, 2.696, 5.203], [4.601, 5.189, 3.987], [4.042, 3.478, -0.311], [0.434, -0.198, 2.394], [-3.05, -1.069, -0.011], [-1.335, -2.328, -2.474], [-3.22, 1.199, -5.253], [-7.744, 1.223, -4.45]],
 "forces": [[-0.0163, -0.0095, 0.011], [0.0015, 0.0139, 0.0064], [0.0093, -0.032, 0.0235], [-0.0122, 0.0073, -0.0101], [0.0147, 0.0551, -0.0339], [0.002, 0.0035, -0.0058], [0.0087, -0.0101, 0.0062], [-0.0026, -0.0033, 0.0104], [-0.0028, 0.0155, -0.0094], [-0.0075, 0.0106, -0.0124], [0.0038, -0.0175, -0.0025], [0.005, -0.0059, 0.0049], [0.0012, -0.0004, 0.0185], [0.0089, 0.007, -0.011], [0.0023, -0.0032, -0.0017], [0.0044, 0.0032, -0.0083], [0.0008, 0.0075, -0.0103], [-0.0256, -0.0172, 0.0499], [0.0165, -0.0344, -0.0108], [0.0009, -0.0019, 0.0013], [-0.0132, 0.0119, -0.0158]]}

Bond to hydrogen, length, relaxed length, force on H away from its neighbour:
C1–H14 2.093 2.044 -0.0157
C1–H15 2.042 2.040 -0.0016
C2–H16 2.020 2.044 0.0099
C3–H17 2.108 2.066 -0.0115
C5–H18 1.920 2.062 0.0582
C5–H19 1.959 2.063 0.0392
C6–H20 2.045 2.039 -0.0015
C7–H21 1.981 2.038 0.0232

C=CC(=C)CN

Energy above the relaxed shape: 0.0514 hartree

{"atoms": ["C", "C", "C", "C", "C", "N", "H", "H", "H", "H", "H", "H", "H", "H", "H"],
 "positions": [[2.885, 2.051, 2.511], [0.48, 1.601, 2.391], [-0.823, 0.217, 0.421], [-3.262, -0.207, 0.504], [0.84, -0.813, -1.762], [-0.263, -2.592, -3.521], [4.396, 1.216, 1.091], [3.8, 3.127, 3.928], [-0.592, 2.434, 3.847], [-4.313, 0.665, 2.058], [-4.341, -1.224, -0.941], [1.963, 0.732, -2.644], [2.385, -2.04, -0.803], [-1.255, -3.824, -2.837], [-1.773, -1.285, -4.606]],
 "forces": [[0.0889, -0.0228, -0.0436], [-0.0268, -0.0019, -0.0075], [0.0392, -0.0115, -0.0306], [-0.04, 0.0045, 0.0067], [0.0345, -0.0313, 0.0463], [0.0031, 0.1598, -0.1098], [-0.0382, 0.0177, 0.0273], [-0.0007, 0.0095, 0.0152], [-0.0201, 0.0064, 0.0143], [-0.0006, -0.0078, -0.0057], [0.0075, 0.0043, 0.007], [-0.0158, -0.0118, -0.002], [-0.0199, 0.023, -0.0088], [-0.0642, -0.0825, 0.0581], [0.053, -0.0556, 0.0332]]}

Bond to hydrogen, length, relaxed length, force on H away from its neighbour:
C1–H7 2.235 2.041 -0.0498
C1–H8 2.001 2.041 0.0156
C2–H9 1.991 2.050 0.0240
C4–H10 2.069 2.043 -0.0073
C4–H11 2.070 2.041 -0.0109
C5–H12 2.104 2.064 -0.0163
C5–H13 2.194 2.064 -0.0307
N6–H14 1.723 1.910 0.1190
N6–H15 2.273 1.911 -0.0830

Br/C=C(/c1ccco1)C1CC1

Energy above the relaxed shape: 0.4135 hartree

{"atoms": ["Br", "C", "C", "C", "C", "C", "C", "O", "C", "C", "C", "H", "H", "H", "H", "H", "H", "H", "H", "H"],
 "positions": [[-3.478, 5.88, -2.213], [-2.731, 2.377, -2.036], [-1.478, 1.529, -0.688], [-0.948, -1.464, -0.636], [0.238, -3.35, 1.037], [-0.173, -5.773, -0.045], [-1.884, -5.594, -2.24], [-2.177, -2.917, -2.278], [0.049, 2.763, 1.498], [3.06, 2.424, 1.838], [1.955, 4.311, 0.787], [-3.673, 1.149, -3.654], [1.225, -2.815, 2.336], [-0.005, -7.381, 0.511], [-2.584, -6.665, -3.256], [-0.417, 2.558, 3.156], [4.144, 1.76, 3.654], [3.844, 0.899, 0.573], [2.579, 4.968, -1.16], [2.125, 6.068, 2.042]],
 "forces": [[-0.0027, 0.0013, -0.002], [-0.3898, 0.2183, -0.445], [0.4099, -0.3141, 0.4485], [0.0039, -0.0571, 0.0328], [-0.119, -0.0102, -0.1845], [-0.0842, 0.1743, -0.1144], [0.1988, 0.2648, 0.2827], [-0.0442, -0.0082, -0.0746], [-0.0025, -0.0723, -0.1669], [0.1042, -0.2384, 0.0513], [0.0323, 0.2902, -0.0581], [0.0154, 0.0343, 0.0346], [0.1143, 0.0484, 0.1533], [0.0427, -0.1859, 0.0809], [-0.1289, -0.174, -0.1848], [-0.0733, -0.0017, 0.1668], [-0.0357, 0.0388, -0.021], [-0.0116, 0.0186, 0.0019], [-0.0238, -0.016, 0.0212], [-0.0058, -0.0112, -0.0227]]}

Bond to hydrogen, length, relaxed length, force on H away from its neighbour:
C2–H12 2.239 2.036 -0.0503
C5–H13 1.717 2.030 0.1968
C6–H14 1.710 2.031 0.2053
C7–H15 1.634 2.029 0.2842
C9–H16 1.734 2.047 0.1793
C10–H17 2.217 2.041 -0.0463
C10–H18 2.131 2.040 -0.0187
C11–H19 2.148 2.038 -0.0310
C11–H20 2.166 2.039 -0.0227

C=C[C@@H](OC/C=C\CF)P(C)C

Energy above the relaxed shape: 0.0514 hartree

{"atoms": ["C", "C", "C", "O", "C", "C", "C", "C", "F", "P", "C", "C", "H", "H", "H", "H", "H", "H", "H", "H", "H", "H", "H", "H", "H", "H", "H", "H"],
 "positions": [[4.71, 1.007, 2.186], [3.268, -1.054, 1.275], [1.15, -0.714, -0.505], [0.453, 1.777, -0.558], [-1.266, 2.482, 1.421], [-3.833, 1.461, 1.446], [-4.854, -0.431, 2.957], [-3.53, -1.225, 5.296], [-3.601, -3.988, 5.197], [1.989, -2.025, -3.601], [3.906, 0.582, -4.828], [-1.076, -1.428, -5.223], [6.256, 0.541, 3.338], [4.439, 2.83, 1.856], [3.703, -2.954, 1.824], [-0.377, -1.931, 0.25], [-1.416, 4.491, 1.186], [-0.171, 2.137, 3.353], [-5.019, 1.907, -0.333], [-6.656, -1.15, 2.65], [-4.635, -0.783, 7.094], [-1.547, -0.833, 5.503], [5.665, 0.63, -3.799], [2.836, 2.461, -4.626], [4.392, 0.061, -6.638], [-2.571, -2.574, -4.381], [-1.579, 0.526, -4.883], [-0.984, -1.882, -7.277]],
 "forces": [[-0.0286, -0.1323, -0.0117], [0.0454, 0.0643, 0.0225], [-0.0037, -0.0275, 0.0198], [-0.0353, 0.0252, -0.0092], [0.0498, 0.0099, 0.0496], [-0.0553, -0.056, -0.033], [0.0647, 0.0665, -0.0076], [-0.0299, -0.048, 0.0231], [0.0016, 0.0207, 0.0037], [-0.0064, -0.0083, -0.0101], [-0.0303, 0.028, 0.0435], [0.0053, -0.0048, -0.0051], [0.0177, -0.0054, 0.0161], [-0.0194, 0.0734, -0.0216], [0.0063, -0.0058, 0.0027], [-0.0019, 0.0023, -0.0078], [0.0018, 0.0118, 0.0015], [-0.0256, 0.0065, -0.0369], [0.0202, -0.0029, 0.0307], [-0.0287, -0.0103, -0.0053], [0.0167, -0.0005, -0.0247], [0.0029, 0.0107, -0.0028], [0.0039, 0.0037, 0.0082], [0.0198, -0.0275, -0.0087], [0.006, -0.0026, -0.0468], [0.0037, -0.003, -0.0002], [-0.0018, 0.0062, -0.0058], [0.0012, 0.0058, 0.016]]}

Bond to hydrogen, length, relaxed length, force on H away from its neighbour:
C1–H13 1.984 2.041 0.0244
C1–H14 1.872 2.041 0.0781
C2–H15 2.025 2.048 0.0075
C3–H16 2.094 2.076 -0.0028
C5–H17 2.028 2.059 0.0114
C5–H18 2.247 2.061 -0.0452
C6–H19 2.184 2.049 -0.0366
C7–H20 1.964 2.049 0.0309
C8–H21 2.156 2.059 -0.0293
C8–H22 2.032 2.054 0.0046
C11–H23 2.038 2.056 0.0076
C11–H24 2.172 2.058 -0.0344
C11–H25 1.945 2.058 0.0457
C12–H26 2.063 2.057 -0.0011
C12–H27 2.046 2.059 0.0054
C12–H28 2.106 2.058 -0.0168

C/N=C(\CCCl)Oc1ccccc1

Energy above the relaxed shape: 0.2202 hartree

{"atoms": ["C", "N", "C", "C", "C", "Cl", "O", "C", "C", "C", "C", "C", "C", "H", "H", "H", "H", "H", "H", "H", "H", "H", "H", "H", "H"],
 "positions": [[1.131, 3.671, -3.874], [1.159, 2.199, -1.441], [-1.393, 1.419, -1.324], [-3.467, 1.627, -2.879], [-4.435, -0.671, -4.002], [-2.251, -2.361, -5.931], [-1.74, -0.271, 0.675], [0.306, -1.085, 2.282], [0.267, 0.071, 4.922], [2.169, -0.63, 6.29], [4.017, -2.704, 5.326], [3.815, -3.324, 2.937], [1.871, -2.658, 1.442], [3.572, 4.259, -3.905], [0.695, 2.871, -5.461], [0.571, 5.674, -3.996], [-5.04, 2.652, -1.443], [-3.245, 2.913, -4.391], [-4.95, -2.319, -2.484], [-6.013, -0.447, -4.921], [-1.047, 1.331, 5.337], [2.358, -0.268, 8.128], [5.401, -3.208, 6.675], [5.45, -4.995, 2.234], [1.907, -3.492, -0.485]],
 "forces": [[0.1533, 0.0911, 0.097], [-0.1435, 0.0042, -0.0473], [0.1973, -0.0356, 0.099], [-0.0885, 0.0589, 0.0157], [0.0419, -0.1094, 0.0904], [0.0048, 0.0085, -0.0062], [-0.0168, 0.0029, 0.0002], [-0.1215, 0.1289, 0.05], [0.0231, -0.0606, -0.1219], [0.0735, -0.0947, -0.029], [-0.0469, 0.0874, 0.0586], [0.1086, -0.1103, -0.0095], [0.0507, -0.0718, -0.0946], [-0.0665, -0.0215, -0.0139], [-0.0242, -0.0602, -0.0883], [-0.0155, -0.0087, 0.0175], [0.0307, -0.0308, -0.0411], [0.0085, 0.0206, -0.0103], [0.013, 0.0472, -0.0293], [-0.0824, 0.018, -0.0587], [-0.0582, 0.0533, 0.0191], [0.0078, 0.0246, 0.0708], [0.0147, -0.0104, 0.0032], [-0.0529, 0.0529, 0.0142], [-0.011, 0.0155, 0.0145]]}

Bond to hydrogen, length, relaxed length, force on H away from its neighbour:
C1–H14 2.511 2.052 -0.0695
C1–H15 1.830 2.062 0.1087
C1–H16 2.083 2.064 -0.0052
C4–H17 2.364 2.065 -0.0588
C4–H18 1.997 2.054 0.0220
C5–H19 2.299 2.049 -0.0561
C5–H20 1.840 2.051 0.1022
C9–H21 1.867 2.041 0.0812
C10–H22 1.883 2.042 0.0746
C11–H23 1.997 2.042 0.0150
C12–H24 2.441 2.044 -0.0757
C13–H25 2.100 2.042 -0.0196

OC/C=C/C=N\CCO

Energy above the relaxed shape: 0.2867 hartree

{"atoms": ["O", "C", "C", "C", "C", "N", "C", "C", "O", "H", "H", "H", "H", "H", "H", "H", "H", "H", "H", "H"],
 "positions": [[1.939, -3.815, -4.641], [-0.25, -4.277, -4.895], [-1.588, -2.902, -2.878], [-0.664, -1.007, -1.191], [-1.878, -0.005, 0.737], [-1.696, 1.568, 2.244], [0.98, 2.376, 2.327], [1.323, 3.989, 4.916], [0.106, 6.132, 4.408], [2.353, -2.435, -5.397], [-1.474, -4.295, -6.675], [-0.317, -6.241, -4.701], [-3.353, -3.295, -3.175], [1.348, -1.142, -1.161], [-4.317, -0.397, 0.098], [1.819, 0.214, 2.768], [1.84, 3.02, 0.991], [3.202, 4.109, 5.373], [0.787, 2.939, 6.304], [-1.604, 5.575, 4.102]],
 "forces": [[0.2504, -0.0476, 0.0254], [-0.2243, -0.0449, 0.0065], [0.0498, 0.0625, 0.0394], [0.0709, -0.1288, -0.1196], [-0.2268, -0.0939, -0.1126], [0.0553, 0.1594, 0.1204], [-0.0519, -0.1484, 0.254], [0.027, -0.0246, -0.1369], [-0.0329, 0.0526, 0.0099], [0.049, 0.1205, -0.0575], [0.0238, 0.0239, 0.0012], [-0.0252, -0.0437, 0.0219], [-0.1172, -0.0101, 0.0093], [0.018, 0.0123, -0.0025], [0.0539, -0.0019, 0.0284], [0.0022, 0.0598, -0.009], [0.0843, 0.083, -0.1642], [0.0539, 0.0253, -0.0027], [-0.0598, -0.0643, 0.0894], [-0.0004, 0.0092, -0.0009]]}

Bond to hydrogen, length, relaxed length, force on H away from its neighbour:
O1–H10 1.627 1.813 0.1414
C2–H11 2.160 2.069 -0.0147
C2–H12 1.975 2.061 0.0465
C3–H13 1.832 2.053 0.1135
C4–H14 2.017 2.043 0.0171
C5–H15 2.552 2.057 -0.0583
C7–H16 2.361 2.066 -0.0557
C7–H17 1.714 2.068 0.2014
C8–H18 1.937 2.057 0.0532
C8–H19 1.821 2.067 0.1228
O9–H20 1.824 1.821 -0.0023